Reaction thermochemistry, computed (isolated molecules, 298.15 K, ±0.6 kcal/mol)

reaction: ΔH (kcal/mol)
CC#Cc1ncccn1 + C → C#CC + Cc1ncccn1: 2.2
CC#Cc1ncccn1 + ClCl → ClCC#Cc1ncccn1 + Cl: -23.2
CC#Cc1ncccn1 + O[N+](=O)[O-] → CC#Cc1ncc([N+](=O)[O-])cn1 + O: -26.4
CC#Cc1ncccn1 + [H][H] → CC=Cc1ncccn1: -44.4